**Bond lengths and angles, computed (gas phase, atoms numbered as in the SMILES, hydrogens last)**

c1cc2c(cn1)CSCS2:

bond: length (Å)
C1:C2: 1.383
C2:C3: 1.398
C3:C4: 1.398
C4:C5: 1.397
C5:N6: 1.330
C4-C7: 1.501
C7-S8: 1.804
S8-C9: 1.791
C9-S10: 1.807
N6:C1: 1.338
S10-C3: 1.753

angle: value (degrees)
C2-C1-N6: 123.7
C1-C2-C3: 119.5
C2-C3-C4: 117.9
C2-C3-S10: 115.3
C4-C3-S10: 126.7
C3-C4-C5: 117.1
C3-C4-C7: 124.3
C5-C4-C7: 118.6
C4-C5-N6: 125.7
C5-N6-C1: 116.1
C4-C7-S8: 113.5
C7-S8-C9: 95.1
S8-C9-S10: 114.6
C9-S10-C3: 103.9

c1cc2c(cn1)N(CCC[C@H]1CCCCN1)CC2:

bond: length (Å)
C1:C2: 1.398
C2:C3: 1.378
C3:C4: 1.396
C4:C5: 1.389
C5:N6: 1.340
C4-N7: 1.399
N7-C8: 1.452
C8-C9: 1.520
C9-C10: 1.526
C10-C11: 1.523
C11-C12: 1.523
C12-C13: 1.526
C13-C14: 1.524
C14-C15: 1.519
C15-N16: 1.458
N7-C17: 1.470
C17-C18: 1.534
N6:C1: 1.332
N16-C11: 1.461
C18-C3: 1.504

angle: value (degrees)
C2-C1-N6: 123.8
C1-C2-C3: 117.5
C2-C3-C4: 119.2
C2-C3-C18: 132.7
C4-C3-C18: 108.0
C3-C4-C5: 119.3
C3-C4-N7: 111.1
C5-C4-N7: 129.6
C4-C5-N6: 121.7
C5-N6-C1: 118.4
C4-N7-C8: 117.3
C4-N7-C17: 105.7
C8-N7-C17: 116.1
N7-C8-C9: 112.1